Deprotonation enthalpies of CP(CNO)C1(N)CSCN1, calculated (gas phase, 298.15 K, from a machine-learned potential, ±0.5 kcal/mol):

ion formed	atom	deprotonation enthalpy (kcal/mol)
CP(CN[O-])C1(N)CSCN1	O	357.3
CP(CNO)C1(N)CSC[N-]1	N	357.8
CP(C[N-]O)C1(N)CSCN1	N	368.1
CP(CNO)C1([NH-])CSCN1	N	371.6